# Torsional energies (calculated, gas phase, the rest relaxed at each angle, atoms numbered as in the SMILES, hydrogens last, from a machine-learned potential, ±0.1 kcal/mol)

## CP(C)/C=C/C=N

| C4-C5-C6-N7 angle (degrees) | energy (kcal/mol) |
| --- | --- |
| -165 | 0.4 |
| -150 | 1.5 |
| -135 | 3.3 |
| -120 | 5.2 |
| -105 | 6.6 |
| -90 | 6.8 |
| -75 | 5.9 |
| -60 | 4.6 |
| -45 | 3.5 |
| -30 | 2.7 |
| -15 | 2.4 |
| 0 | 2.3 |
| 15 | 2.4 |
| 30 | 2.7 |
| 45 | 3.5 |
| 60 | 4.6 |
| 75 | 5.9 |
| 90 | 6.8 |
| 105 | 6.6 |
| 120 | 5.2 |
| 135 | 3.3 |
| 150 | 1.5 |
| 165 | 0.4 |
| 180 | 0.0 |

## CO[SiH2][Si](C)(C)C

| O2-Si3-Si4-C5 angle (degrees) | energy (kcal/mol) |
| --- | --- |
| -165 | 0.1 |
| -150 | 0.4 |
| -135 | 0.7 |
| -120 | 0.8 |
| -105 | 0.7 |
| -90 | 0.4 |
| -75 | 0.1 |
| -60 | 0.0 |
| -45 | 0.1 |
| -30 | 0.4 |
| -15 | 0.7 |
| 0 | 0.8 |
| 15 | 0.7 |
| 30 | 0.4 |
| 45 | 0.1 |
| 60 | 0.0 |
| 75 | 0.1 |
| 90 | 0.4 |
| 105 | 0.7 |
| 120 | 0.8 |
| 135 | 0.7 |
| 150 | 0.4 |
| 165 | 0.1 |
| 180 | 0.0 |

## ClCc1cccc(-c2ccco2)c1

| C6-C7-C8-C9 angle (degrees) | energy (kcal/mol) |
| --- | --- |
| -165 | 0.1 |
| -150 | 0.5 |
| -135 | 1.3 |
| -120 | 2.5 |
| -105 | 3.7 |
| -90 | 4.3 |
| -75 | 3.8 |
| -60 | 2.6 |
| -45 | 1.4 |
| -30 | 0.5 |
| -15 | 0.1 |
| 0 | 0.0 |
| 15 | 0.1 |
| 30 | 0.5 |
| 45 | 1.4 |
| 60 | 2.6 |
| 75 | 3.8 |
| 90 | 4.3 |
| 105 | 3.7 |
| 120 | 2.5 |
| 135 | 1.3 |
| 150 | 0.5 |
| 165 | 0.1 |
| 180 | 0.0 |

## COCC(=O)Cl

| C1-O2-C3-C4 angle (degrees) | energy (kcal/mol) |
| --- | --- |
| -165 | 1.9 |
| -150 | 2.5 |
| -135 | 2.9 |
| -120 | 2.7 |
| -105 | 1.8 |
| -90 | 0.6 |
| -75 | 0.0 |
| -60 | 0.7 |
| -45 | 2.4 |
| -30 | 4.7 |
| -15 | 6.4 |
| 0 | 7.1 |
| 15 | 6.4 |
| 30 | 4.7 |
| 45 | 2.4 |
| 60 | 0.7 |
| 75 | 0.0 |
| 90 | 0.6 |
| 105 | 1.8 |
| 120 | 2.7 |
| 135 | 2.9 |
| 150 | 2.5 |
| 165 | 1.9 |
| 180 | 1.7 |

## COCc1cccnc1

| C1-O2-C3-C4 angle (degrees) | energy (kcal/mol) |
| --- | --- |
| -165 | 0.5 |
| -150 | 1.3 |
| -135 | 2.2 |
| -120 | 2.6 |
| -105 | 1.9 |
| -90 | 0.8 |
| -75 | 0.0 |
| -60 | 0.1 |
| -45 | 1.3 |
| -30 | 3.0 |
| -15 | 4.5 |
| 0 | 5.1 |
| 15 | 4.5 |
| 30 | 3.0 |
| 45 | 1.3 |
| 60 | 0.1 |
| 75 | 0.0 |
| 90 | 0.8 |
| 105 | 1.9 |
| 120 | 2.6 |
| 135 | 2.2 |
| 150 | 1.3 |
| 165 | 0.5 |
| 180 | 0.3 |

## C[S@@](=O)C1C=CNC=C1

| C1-S2-C4-C5 angle (degrees) | energy (kcal/mol) |
| --- | --- |
| -165 | 1.3 |
| -150 | 2.4 |
| -135 | 3.8 |
| -120 | 4.7 |
| -105 | 4.5 |
| -90 | 3.4 |
| -75 | 2.3 |
| -60 | 1.8 |
| -45 | 2.3 |
| -30 | 3.4 |
| -15 | 4.6 |
| 0 | 5.2 |
| 15 | 4.7 |
| 30 | 3.2 |
| 45 | 1.4 |
| 60 | 0.1 |
| 75 | 0.0 |
| 90 | 1.1 |
| 105 | 2.8 |
| 120 | 4.2 |
| 135 | 4.5 |
| 150 | 3.6 |
| 165 | 2.2 |
| 180 | 1.2 |